Conformers of NS(=O)(=O)[C@H]1CCC[C@@H]2OCSC[C@@H]12, calculated (isolated molecules, atoms numbered as in the SMILES, hydrogens last, from a machine-learned potential, ±0.004 eV)

| conformer | shape | relative energy (eV) |
| --- | --- | --- |
| 1 | H15-N1-S2-O3 7°; N1-S2-C5-C6 156°; S2 on C5 axial; O10 on C9 equatorial; C13 on C14 equatorial; C8 on C9 equatorial; C5 on C14 equatorial | 0.000 |
| 2 | H15-N1-S2-O3 133°; N1-S2-C5-C6 48°; S2 on C5 axial; O10 on C9 equatorial; C13 on C14 equatorial; C8 on C9 equatorial; C5 on C14 equatorial | 0.001 |
| 3 | H15-N1-S2-O3 123°; N1-S2-C5-C6 -83°; S2 on C5 axial; O10 on C9 equatorial; C13 on C14 equatorial; C8 on C9 equatorial; C5 on C14 equatorial | 0.085 |
| 4 | H15-N1-S2-O3 -3°; N1-S2-C5-C6 57° | 0.195 |
| 5 | H15-N1-S2-O3 -15°; N1-S2-C5-C6 175° | 0.220 |